Geometry (calculated, gas phase, Å, at the energy minimum)

36
C8H19N3O4S2
C 1.0967 -1.1347 -1.2142
H -1.7814 0.8766 -1.4931
C -0.3466 -0.6964 -1.5346
H 3.0343 -3.3637 2.6139
H -1.8720 2.6715 0.1535
C -3.1636 1.0927 0.8752
S 1.1707 -2.1441 2.0156
N -0.1873 1.7106 -3.5250
H -0.5045 -0.7722 -2.6104
O 0.6743 -3.1494 1.1143
H 2.0088 0.3983 -0.2636
C -1.8158 1.8020 0.8039
S 0.1737 2.0054 -1.9420
H 3.3033 -1.6142 2.8578
H 3.3663 -2.3071 1.2023
H -1.0534 -1.3895 -1.0788
H -1.5371 2.1664 1.7930
H 1.5340 0.1549 1.8715
O 0.5873 -2.0205 3.3230
H -3.1461 0.2710 1.5899
O -0.4134 3.2625 -1.5970
N -0.7089 0.9646 0.3247
H 0.6426 1.4752 -4.0501
H 1.1008 -2.2186 -1.1184
C -0.7725 0.7021 -1.0994
C 2.9113 -2.3720 2.1853
H -3.4592 0.6899 -0.0943
C -0.4715 -0.1873 1.1832
H -0.6880 2.4895 -3.9284
H 1.7442 -0.8759 -2.0494
N 1.7358 -0.5491 -0.0419
C 1.0234 -0.5438 1.2069
O 1.5808 1.7873 -1.7760
H -0.7613 0.0893 2.1949
H -3.9366 1.7929 1.1891
H -1.0690 -1.0646 0.9186
SMILES: CCN1C[C@@H](S(C)(=O)=O)NCC[C@@H]1S(N)(=O)=O

24
C10H12O2
C 3.0352 -1.7502 -2.8269
H -2.3249 -0.2034 1.1199
H -1.1263 -1.9448 0.0427
C -0.6908 1.2819 1.3427
C -1.2707 -0.0479 0.9188
H 2.2980 -1.8339 -3.6149
O 0.2054 1.1380 2.4257
C -2.7704 2.4925 0.7731
H 3.4393 -1.7033 -0.7731
C -0.5987 -1.0400 0.3178
H -2.2715 1.7920 2.6913
C -3.5633 2.6791 -0.1154
C 0.8292 -0.9767 -0.0586
C 2.6865 -1.8055 -1.5437
H -1.3186 3.1600 2.1392
H -0.1793 1.7307 0.4855
H 0.5824 -1.9867 -1.9206
O 1.6083 -0.1721 0.4258
C 1.2806 -1.9982 -1.0807
H 4.0650 -1.6174 -3.1234
H -4.2660 2.8584 -0.8905
C -1.7850 2.2301 1.8181
H 1.1582 -2.9775 -0.6026
H 0.9773 0.6948 2.0496
SMILES: C#CC[C@@H](O)/C=C\C(=O)CC=C

21
C8H7FN2O3
C 0.1852 -0.7722 -1.7726
O -0.6975 1.0134 3.0007
C -1.6381 0.2498 3.0212
C -1.4291 -0.7832 0.7500
O -2.4618 0.1208 4.0734
C 2.3513 0.9972 -1.7555
H 1.7178 1.5011 0.2253
O -1.9301 -1.5978 0.0057
N -2.0212 -0.5885 2.0204
H 0.8388 -1.2700 -3.7629
H 3.1925 1.6733 -1.7670
H -2.1407 0.7347 4.7431
H -0.6487 -1.4524 -1.7748
N -0.3467 -0.0115 0.5179
F 2.8787 0.3033 -3.9367
C 1.0169 -0.6698 -2.8834
C 1.5226 0.8940 -0.6490
H -0.0845 0.6075 1.2753
H -2.8245 -1.1736 2.1777
C 0.4382 0.0147 -0.6498
C 2.0808 0.2093 -2.8593
SMILES: O=C(O)NC(=O)Nc1ccc(F)cc1

21
C6H12BrNO
C -1.0051 -0.0986 1.3765
H -1.3990 0.5377 -1.9248
C 2.3951 1.2626 -0.1088
H -0.4884 -2.0623 -0.7079
C 0.8506 -0.5127 -0.1820
H 1.7019 -1.1980 -0.1090
O 1.2870 0.6943 -0.7735
H 0.8360 -0.8052 1.8903
C -0.2264 -1.0751 -1.0855
H -1.2004 0.3706 2.3324
H 2.1468 1.5285 0.9199
Br -2.0471 -1.8617 1.6942
N 0.3600 -0.2952 1.1668
H 3.2425 0.5694 -0.1034
C -1.4694 -0.1756 -1.1064
H -1.1468 1.5696 0.1265
H -2.3460 -0.7953 -1.2864
C -1.6479 0.6026 0.2056
H 2.6712 2.1578 -0.6575
H 0.1840 -1.1922 -2.0866
H -2.6988 0.7789 0.4197
SMILES: CO[C@@H]1CCC[C@@H](Br)N1

34
C10H15N5O3S
O 3.2398 -0.0972 0.6020
N 2.0686 -0.0171 0.9410
H -0.0229 2.3255 -3.5142
H -0.6023 0.4602 1.2304
H 0.9156 -4.1130 0.5962
O 1.6687 -0.1579 2.0839
N -2.8896 -0.9319 1.0396
C -1.9260 -1.9024 0.9413
H 1.5578 -1.3458 -1.3604
C 1.0526 0.3681 -0.1364
H -0.7499 2.3071 -1.1610
O 0.0731 -3.6644 0.6967
H -1.0457 0.2611 -0.4432
N -4.0109 -1.4707 1.3989
N -3.7847 -2.7875 1.5354
C -2.5074 -3.1103 1.2636
H 1.4272 2.2852 1.8931
C 0.3064 2.4715 -1.3823
C 1.5218 -0.2651 -1.4518
S 0.4190 0.1171 -2.8221
H 2.2187 2.0951 -0.5054
H -0.2006 2.6050 1.2925
H -4.5398 -3.3883 1.8144
H 1.1091 3.7141 0.9134
H 2.5199 0.0977 -1.6869
C -0.3344 -0.0627 0.3151
H 1.6650 2.1451 -3.0319
H -2.1255 -4.1090 1.3147
N 0.4208 -2.3345 0.4273
C 0.8592 2.6619 1.0451
C -0.5679 -1.5310 0.5540
C 1.1706 1.9129 -0.2467
C 0.6358 1.9075 -2.7546
H 0.4579 3.5538 -1.4016
SMILES: C[C@@H]1CCSC[C@@]1(C/C(=N/O)c1c[nH]nn1)[N+](=O)[O-]

34
C10H15N5O3S
H 0.3963 1.8571 -1.9319
O -1.5217 -1.6874 -2.5846
C -0.3629 -1.9784 -0.7223
H 0.6132 3.9423 -0.6782
H 1.3783 -0.8147 -0.6033
N -1.6662 0.6605 -0.8489
C -0.0260 -2.7536 0.4702
H 2.5437 2.6227 -0.8879
C 2.0589 1.6889 -0.6048
H -1.0123 3.2804 -0.5847
H -1.6118 -4.3025 0.8164
C 0.5539 1.8150 -0.8545
H 0.7734 0.3035 1.5190
H 2.5077 0.8964 -1.1990
N 1.0967 -2.4964 1.2019
H -0.8444 -0.3779 1.4780
C 0.3714 -0.6976 -0.9978
O -1.8974 1.3179 -1.8497
H -0.0654 -4.8258 2.8120
C 0.0767 3.1801 1.2537
H 2.2976 1.4991 0.4409
H -0.3190 4.1267 1.6182
S -0.9660 1.9047 1.9923
H 0.4246 -0.5425 -2.0744
N -1.2569 -2.4969 -1.4823
C -0.6959 -3.7993 1.0601
C -0.2162 0.5775 -0.3527
C -0.2438 0.4725 1.1685
N 0.0754 -4.1135 2.1178
H -2.2356 -2.1561 -3.0225
H 1.0971 3.0828 1.6259
O -2.4974 0.0152 -0.2332
N 1.1566 -3.3255 2.2023
C 0.0176 3.1250 -0.2644
SMILES: C[C@@H]1CCSC[C@@]1(C/C(=N\O)c1c[nH]nn1)[N+](=O)[O-]